Computed positions (Å), relaxed molecules. Atoms in the order of the SMILES, hydrogens last

## C#CN[C@H](C(N)=O)C(=O)O

Double bonds: C5=O7, C8=O9
Triple bond: C1#C2

Angles: C1–C2–N3 176°, C2–N3–C4 117°, N3–C4–C5 114°, N3–C4–C8 109°, C5–C4–C8 111°, C4–C5–N6 116°, C4–C5–O7 119°, N6–C5–O7 124°, C4–C8–O9 121°, C4–C8–O10 115°, O9–C8–O10 124°

C1: at (2.02, -2.08, 1.27)
C2: at (1.66, -1.13, 0.61)
N3: at (1.19, -0.13, -0.16)
C4: at (-0.06, 0.48, 0.25)
C5: at (-1.30, -0.17, -0.37)
N6: at (-1.09, -1.23, -1.14)
O7: at (-2.41, 0.30, -0.12)
C8: at (-0.01, 1.98, -0.07)
O9: at (1.02, 2.51, -0.37)
O10: at (-1.16, 2.62, 0.05)
H11: at (2.36, -2.89, 1.86)
H12: at (1.87, 0.59, -0.39)
H13: at (-0.21, 0.40, 1.33)
H14: at (-1.87, -1.69, -1.57)
H15: at (-0.15, -1.52, -1.33)
H16: at (-1.88, 1.96, 0.15)

## CN(CCC#N)C(=O)CC(F)(F)F

Double bond: C7=O8
Triple bond: C5#N6

Angles: C1–N2–C3 117°, C1–N2–C7 127°, C3–N2–C7 117°, N2–C3–C4 112°, C3–C4–C5 112°, C4–C5–N6 177°, N2–C7–O8 121°, N2–C7–C9 119°, O8–C7–C9 120°, C7–C9–C10 113°, C9–C10–F11 111°, C9–C10–F12 111°, C9–C10–F13 113°, F11–C10–F12 107°, F11–C10–F13 107°, F12–C10–F13 108°

C1: at (-0.03, 0.82, -1.39)
N2: at (0.36, 0.24, -0.11)
C3: at (1.76, 0.32, 0.24)
C4: at (2.47, -1.03, 0.11)
C5: at (2.37, -1.56, -1.25)
N6: at (2.25, -1.93, -2.34)
C7: at (-0.46, -0.34, 0.80)
O8: at (-0.02, -0.79, 1.85)
C9: at (-1.95, -0.41, 0.52)
C10: at (-2.69, 0.84, 0.93)
F11: at (-2.29, 1.91, 0.21)
F12: at (-4.00, 0.70, 0.72)
F13: at (-2.51, 1.14, 2.21)
H14: at (0.08, 1.90, -1.37)
H15: at (0.60, 0.40, -2.18)
H16: at (-1.06, 0.59, -1.63)
H17: at (2.23, 1.06, -0.41)
H18: at (1.85, 0.65, 1.28)
H19: at (3.53, -0.93, 0.37)
H20: at (2.02, -1.74, 0.80)
H21: at (-2.34, -1.22, 1.14)
H22: at (-2.19, -0.62, -0.52)

## C#CC[C@H](O)/C=C/C(=O)Oc1ccccc1

Double bonds: C6=C7, C8=O9
Triple bond: C1#C2
Aromatic bonds: C11:C12, C11:C16, C12:C13, C13:C14, C14:C15, C15:C16

Angles: C1–C2–C3 176°, C2–C3–C4 110°, C3–C4–O5 111°, C3–C4–C6 110°, O5–C4–C6 109°, C4–C6–C7 125°, C6–C7–C8 120°, C7–C8–O9 126°, C7–C8–O10 110°, O9–C8–O10 125°, C8–O10–C11 117°, O10–C11–C12 121°, O10–C11–C16 117°, C12–C11–C16 122°, C11–C12–C13 119°, C12–C13–C14 120°, C13–C14–C15 120°, C14–C15–C16 120°, C11–C16–C15 119°

C1: at (-1.89, -0.94, 6.27)
C2: at (-1.17, -0.64, 5.34)
C3: at (-0.39, -0.27, 4.16)
C4: at (-1.33, 0.14, 3.02)
O5: at (-2.22, -0.90, 2.69)
C6: at (-0.53, 0.50, 1.81)
C7: at (-0.64, -0.09, 0.63)
C8: at (0.21, 0.36, -0.50)
O9: at (1.04, 1.23, -0.45)
O10: at (-0.08, -0.37, -1.61)
C11: at (0.61, -0.05, -2.78)
C12: at (0.50, 1.20, -3.36)
C13: at (1.13, 1.44, -4.57)
C14: at (1.87, 0.43, -5.19)
C15: at (1.97, -0.82, -4.60)
C16: at (1.33, -1.07, -3.38)
H17: at (-2.49, -1.21, 7.10)
H18: at (0.21, -1.12, 3.84)
H19: at (0.28, 0.55, 4.40)
H20: at (-1.88, 1.03, 3.34)
H21: at (-2.67, -1.16, 3.49)
H22: at (0.19, 1.31, 1.93)
H23: at (-1.34, -0.89, 0.45)
H24: at (-0.08, 1.97, -2.87)
H25: at (1.05, 2.41, -5.03)
H26: at (2.36, 0.62, -6.13)
H27: at (2.53, -1.61, -5.07)
H28: at (1.39, -2.04, -2.90)

## C[S@](=O)CC(=O)O/N=C/c1cccs1

Double bonds: S2=O3, C5=O6, N8=C9
Aromatic bonds: C10:C11, C10:S14, C11:C12, C12:C13, C13:S14

Angles: C1–S2–O3 107°, C1–S2–C4 96°, O3–S2–C4 105°, S2–C4–C5 112°, C4–C5–O6 125°, C4–C5–O7 118°, O6–C5–O7 117°, C5–O7–N8 114°, O7–N8–C9 109°, N8–C9–C10 120°, C9–C10–C11 126°, C9–C10–S14 123°, C11–C10–S14 112°, C10–C11–C12 112°, C11–C12–C13 112°, C12–C13–S14 112°, C10–S14–C13 92°

C1: at (0.88, 1.15, -3.81)
S2: at (1.31, 0.82, -2.10)
O3: at (2.79, 0.86, -2.02)
C4: at (0.89, -0.96, -2.14)
C5: at (-0.59, -1.18, -2.22)
O6: at (-1.19, -1.45, -3.22)
O7: at (-1.32, -1.04, -1.07)
N8: at (-0.55, -0.66, 0.05)
C9: at (-1.32, -0.50, 1.06)
C10: at (-0.78, -0.10, 2.33)
C11: at (-1.50, 0.07, 3.49)
C12: at (-0.68, 0.47, 4.58)
C13: at (0.63, 0.59, 4.22)
S14: at (0.89, 0.23, 2.57)
H15: at (1.53, 0.56, -4.45)
H16: at (1.05, 2.21, -3.97)
H17: at (-0.17, 0.91, -3.98)
H18: at (1.33, -1.36, -1.23)
H19: at (1.35, -1.39, -3.03)
H20: at (-2.39, -0.66, 0.97)
H21: at (-2.57, -0.09, 3.55)
H22: at (-1.05, 0.65, 5.58)
H23: at (1.46, 0.88, 4.84)